# Reaction thermochemistry (computed, gas phase, 298.15 K, machine-learned potential, ±2 kJ/mol)

reaction: type; heat of reaction (kJ/mol); ΔG (kJ/mol)
CSCC(=O)N=[N+]=[N-] + acetylene (C#C) ⇌ CSCC(=O)n1ccnn1: addition of acetylene to the azide; -251.7; -198.2
CSCC(=O)N=[N+]=[N-] + chlorine (ClCl) ⇌ [N-]=[N+]=NC(=O)CSCCl + hydrogen chloride (Cl): chlorination of a saturated carbon; -113.6; -109.5
CSCC(=O)N=[N+]=[N-] + methane (C) ⇌ CC(=O)N=[N+]=[N-] + dimethyl sulfide (CSC): exchange of groups with methane; 7.8; -1.6
CSCC(=O)N=[N+]=[N-] + methane (C) ⇌ CCSC + [N-]=[N+]=NC=O: exchange of groups with methane; 39.2; 30.3